Conformers of O=C(O)c1cc(-c2ccc([N+](=O)[O-])cc2)n[nH]1, computed (gas phase, atoms numbered as in the SMILES, hydrogens last, ±0.4 kJ/mol)

| conformer | shape | relative energy (kJ/mol) |
| --- | --- | --- |
| 1 | O1-C2-O3-H18 0°; O1-C2-C4-C5 180°; C5-C6-C7-C8 -179°; C9-C10-N11-O12 180° | 0.00 |
| 2 | O1-C2-O3-H18 0°; O1-C2-C4-C5 0°; C5-C6-C7-C8 180°; C9-C10-N11-O12 -180° | 3.85 |
| 3 | O1-C2-O3-H18 180°; O1-C2-C4-C5 180°; C5-C6-C7-C8 -7°; C9-C10-N11-O12 -180° | 21.55 |